Enthalpies of homolysis (calculated, isolated molecules, 298.15 K, machine-learned potential, ±0.02 eV)

CC(=O)OC1CCN(S)CC1

bond	radicals formed	enthalpy of homolysis (eV)
C-C	methyl radical, [CH3] + O=[C]OC1CCN(S)CC1	4.074
C-O	acetyl radical, C[C]=O + [O]C1CCN(S)CC1	4.380
C-O	CC([O])=O + SN1CC[CH]CC1	3.931
N-S	CC(=O)OC1CC[N]CC1 + sulfanyl radical, [SH]	2.743
C-H	[CH2]C(=O)OC1CCN(S)CC1 + hydrogen atom, [H]	4.271
C-H	CC(=O)O[C]1CCN(S)CC1 + hydrogen atom, [H]	4.324
C-H	CC(=O)OC1[CH]CN(S)CC1 + hydrogen atom, [H]	4.413
C-H	CC(=O)OC1C[CH]N(S)CC1 + hydrogen atom, [H]	4.075
S-H	CC(=O)OC1CCN([S])CC1 + hydrogen atom, [H]	3.070

O=P(O)(O)C=CCO

bond	radicals formed	enthalpy of homolysis (eV)
O-P	O=[P](O)C=CCO + hydroxyl radical, [OH]	5.362
C-P	O=[P](O)O + [CH]=CCO	4.593
C-C	[CH]=CP(=O)(O)O + [CH2]O	4.402
C-O	[CH2]C=CP(=O)(O)O + hydroxyl radical, [OH]	3.579
O-H	[O]P(=O)(O)C=CCO + hydrogen atom, [H]	5.112
C-H	O=P(O)(O)[C]=CCO + hydrogen atom, [H]	4.689
C-H	O=P(O)(O)C=[C]CO + hydrogen atom, [H]	4.657
C-H	O=P(O)(O)C=C[CH]O + hydrogen atom, [H]	3.255
O-H	[O]CC=CP(=O)(O)O + hydrogen atom, [H]	4.717

COC(=O)c1cccc2cc(CN)[nH]c12

bond	radicals formed	enthalpy of homolysis (eV)
C-O	methyl radical, [CH3] + NCc1cc2cccc(C([O])=O)c2[nH]1	3.840
C-O	methoxy radical, C[O] + NCc1cc2cccc([C]=O)c2[nH]1	4.364
C-C	CO[C]=O + NCc1cc2ccc[c]c2[nH]1	4.882
C-C	COC(=O)c1cccc2c[c][nH]c12 + [CH2]N	4.515
C-N	[CH2]c1cc2cccc(C(=O)OC)c2[nH]1 + amino radical, [NH2]	3.083
C-H	[CH2]OC(=O)c1cccc2cc(CN)[nH]c12 + hydrogen atom, [H]	4.341
C-H	COC(=O)c1[c]ccc2cc(CN)[nH]c12 + hydrogen atom, [H]	4.941
C-H	COC(=O)c1c[c]cc2cc(CN)[nH]c12 + hydrogen atom, [H]	4.910
C-H	COC(=O)c1cc[c]c2cc(CN)[nH]c12 + hydrogen atom, [H]	4.891
C-H	COC(=O)c1cccc2[c]c(CN)[nH]c12 + hydrogen atom, [H]	5.204
C-H	COC(=O)c1cccc2cc([CH]N)[nH]c12 + hydrogen atom, [H]	3.487
N-H	COC(=O)c1cccc2cc(C[NH])[nH]c12 + hydrogen atom, [H]	4.372
N-H	COC(=O)c1cccc2c1[N]C(CN)=C2 + hydrogen atom, [H]	4.349